Reaction thermochemistry, computed (isolated molecules, 298.15 K, ±0.4 to 1 kcal/mol)

reaction	type	heat of reaction (kcal/mol)
OCc1cccc2cc(C3CC3)[nH]c12 → O=Cc1cccc2cc(C3CC3)[nH]c12 + hydrogen, [H][H]	loss of hydrogen from the alcohol	11.1
OCc1cccc2cc(C3CC3)[nH]c12 + chlorine, ClCl → OCc1ccc(Cl)c2cc(C3CC3)[nH]c12 + hydrogen chloride, Cl	chlorination of the aromatic ring	-30.5
OCc1cccc2cc(C3CC3)[nH]c12 + hydrogen, [H][H] → CC(C)c1cc2cccc(CO)c2[nH]1	opening of the three-membered ring with hydrogen	-37.2
OCc1cccc2cc(C3CC3)[nH]c12 + chlorine, ClCl → OC(Cl)c1cccc2cc(C3CC3)[nH]c12 + hydrogen chloride, Cl	chlorination of a saturated carbon	-32.6
O=S(=O)(Nc1cccc(Br)c1)c1ccncc1 + nitric acid, O[N+](=O)[O-] → O=[N+]([O-])c1cc(S(=O)(=O)Nc2cccc(Br)c2)ccn1 + water, O	nitration of the aromatic ring with nitric acid	-26.8
O=S(=O)(Nc1cccc(Br)c1)c1ccncc1 + chlorine, ClCl → O=S(=O)(Nc1cccc(Br)c1)c1ccncc1Cl + hydrogen chloride, Cl	chlorination of the aromatic ring	-26.5
O=S(=O)(Nc1cccc(Br)c1)c1ccncc1 + hydrogen chloride, Cl → O=S(=O)(Nc1cccc(Cl)c1)c1ccncc1 + hydrogen bromide, Br	exchange of bromine for chlorine	1.1
O=S(=O)(Nc1cccc(Br)c1)c1ccncc1 + nitric acid, O[N+](=O)[O-] → O=[N+]([O-])c1ccc(Br)cc1NS(=O)(=O)c1ccncc1 + water, O	nitration of the aromatic ring with nitric acid	-28.4
COC(=O)c1cccc(C(=O)NCC#N)c1 + chlorine, ClCl → COC(=O)c1cc(Cl)cc(C(=O)NCC#N)c1 + hydrogen chloride, Cl	chlorination of the aromatic ring	-27.7
COC(=O)c1cccc(C(=O)NCC#N)c1 + nitric acid, O[N+](=O)[O-] → COC(=O)c1cc(C(=O)NCC#N)ccc1[N+](=O)[O-] + water, O	nitration of the aromatic ring with nitric acid	-22.0
COC(=O)c1cccc(C(=O)NCC#N)c1 + water, O → COC(=O)c1cccc(C(=O)NCC(N)=O)c1	addition of water to the C≡N bond	-23.1
COC(=O)c1cccc(C(=O)NCC#N)c1 + chlorine, ClCl → N#CCNC(=O)c1cccc(C(=O)OCCl)c1 + hydrogen chloride, Cl	chlorination of a saturated carbon	-26.4
C=NCCl + chlorine, ClCl → C=NC(Cl)Cl + hydrogen chloride, Cl	chlorination of a saturated carbon	-26.6
C=NCCl + water, O → C=NCO + hydrogen chloride, Cl	exchange of chlorine for hydroxyl	1.8
C=NCCl + hydrogen, [H][H] → CNCCl	hydrogenation of the C=N bond	-30.5
CC(=O)c1ccc(CO)cc1 + nitric acid, O[N+](=O)[O-] → CC(=O)c1ccc(CO)cc1[N+](=O)[O-] + water, O	nitration of the aromatic ring with nitric acid	-24.0
CC(=O)c1ccc(CO)cc1 + hydroxylamine, NO → CC(=NO)c1ccc(CO)cc1 + water, O	oxime formation	-7.5
CC(=O)c1ccc(CO)cc1 + chlorine, ClCl → O=C(CCl)c1ccc(CO)cc1 + hydrogen chloride, Cl	chlorination of a saturated carbon	-24.1
CC(=O)c1ccc(CO)cc1 + methane, C → acetaldehyde, CC=O + Cc1ccc(CO)cc1	exchange of groups with methane	10.3
CC(C)(C)c1ccc(C(F)(F)F)cn1 + chlorine, ClCl → CC(C)(CCl)c1ccc(C(F)(F)F)cn1 + hydrogen chloride, Cl	chlorination of a saturated carbon	-29.1
CC(C)(C)c1ccc(C(F)(F)F)cn1 + nitric acid, O[N+](=O)[O-] → CC(C)(C)c1ncc(C(F)(F)F)cc1[N+](=O)[O-] + water, O	nitration of the aromatic ring with nitric acid	-20.2
CC(C)(C)c1ccc(C(F)(F)F)cn1 + chlorine, ClCl → CC(C)(C)c1ncc(C(F)(F)F)cc1Cl + hydrogen chloride, Cl	chlorination of the aromatic ring	-23.9